Computed acidities (isolated molecules, 298.15 K, ±0.5 kcal/mol)

COCCN(C)C(=O)CC=O

| ion formed | atom | deprotonation enthalpy (kcal/mol) |
| --- | --- | --- |
| COCCN(C)C(=O)[CH-]C=O | C | 344.1 |

CC(C)C1CC(C#N)CCC1Cl

| ion formed | atom | deprotonation enthalpy (kcal/mol) |
| --- | --- | --- |
| CC(C)C1C[C-](C#N)CCC1Cl | C | 369.4 |

O=C(O)Cc1cccnc1C(F)F

| ion formed | atom | deprotonation enthalpy (kcal/mol) |
| --- | --- | --- |
| O=C([O-])Cc1cccnc1C(F)F | O | 334.1 |
| O=C(O)[CH-]c1cccnc1C(F)F | C | 344.0 |

CC=Cc1cccc(C(C)=O)c1

| ion formed | atom | deprotonation enthalpy (kcal/mol) |
| --- | --- | --- |
| [CH2-]C(=O)c1cccc(C=CC)c1 | C | 362.0 |